**Geometry, computed (gas phase, Å, at the energy minimum)**

C=C(CO/C=C\CC)CC(=O)O, C9H14O3

Rotational constants (GHz): 1.066, 0.676, 0.501

26
C=C(CO/C=C\CC)CC(=O)O
H 0.7986 0.3451 -0.6377
O -0.9072 2.9931 -0.8417
C 0.7947 -0.8739 2.3092
H 2.5762 -0.5965 1.1045
O 1.2357 2.7611 -0.2348
H 0.9213 1.0321 -2.2450
H 0.4093 -2.8452 1.3519
C 0.0887 -1.8114 1.3802
C 2.3079 -0.9083 2.1139
H 2.6969 -1.9155 2.2647
H 1.0553 3.6543 0.0843
H 2.8095 -0.2446 2.8165
C 0.0924 2.3257 -0.8030
C 0.2654 0.9447 -1.3777
H 0.5602 -1.1418 3.3425
C -1.2494 -0.1860 -2.9833
H -0.5272 -0.0559 -3.7773
H -2.5268 1.1093 -0.4770
H 0.4160 0.1364 2.1557
C -0.9183 -1.4737 0.5754
H -2.8141 -0.5810 -0.9491
C -2.0520 0.1497 -0.6648
H -1.3875 -2.1808 -0.1003
O -1.4520 -0.2163 0.5739
H -2.1673 -0.7046 -3.2244
C -1.0263 0.2838 -1.7566

C[C@@H]1CCC[C@@H](S)O1, C6H12OS

Rotational constants (GHz): 2.443, 1.418, 1.104

20
C[C@@H]1CCC[C@@H](S)O1
C 0.8683 -1.1184 1.1866
O -0.1797 1.0204 0.7082
H -2.0990 1.1708 -1.9849
S 2.5130 0.9080 0.3529
H -2.5959 1.1449 -0.2855
C 0.9718 0.4010 1.2192
H 2.3986 2.2035 0.6625
C -0.7443 -0.8831 -0.6886
C -0.5424 0.6209 -0.6179
C 0.5036 -1.6139 -0.2072
C -1.7859 1.4016 -0.9673
H 1.3282 -1.4241 -0.8981
H 0.0769 -1.3972 1.8859
H 0.2754 0.9002 -1.2912
H 1.0565 0.7573 2.2418
H -1.5979 -1.1508 -0.0593
H 1.7992 -1.5584 1.5430
H 0.3395 -2.6911 -0.1912
H -0.9889 -1.1621 -1.7147
H -1.5970 2.4705 -0.8940

COC(=O)C[C@@H](C)CSC, C7H14O2S

Rotational constants (GHz): 1.904, 0.563, 0.473

24
COC(=O)C[C@@H](C)CSC
H -1.2500 0.9878 -1.6203
C -0.5278 -0.7939 -0.6278
H 1.4239 -1.6066 -1.0561
H 1.3616 -0.6582 0.4312
H 1.5976 3.4786 0.9474
H -1.1847 -0.7372 0.2421
H 1.0129 4.6724 -0.2444
C 0.8131 -1.3748 -0.1804
H -0.5743 -1.6728 -2.6029
O -0.0277 1.4212 1.1099
H 0.7954 -1.4980 2.7023
H -0.0929 4.0034 0.9886
H -0.8867 -1.8140 2.2274
C -0.3325 0.6235 -1.1517
C 0.7543 3.7972 0.3401
C 0.0310 1.6161 -0.0784
C -1.1790 -1.6637 -1.6933
S 0.6954 -2.9133 0.7568
H 0.4356 0.6567 -1.9273
H -1.2795 -2.6891 -1.3424
O 0.4190 2.7844 -0.6146
C 0.1049 -2.2487 2.3238
H -2.1696 -1.2896 -1.9517
H 0.0601 -3.0812 3.0219

C[Si](C)(C)CC(=O)/C=C/C#N, C8H13NOSi

Rotational constants (GHz): 1.748, 0.445, 0.405

24
C[Si](C)(C)CC(=O)/C=C/C#N
O -0.9053 2.1452 -1.0201
H 1.1877 3.0958 -1.8876
H -0.9653 1.5046 1.7916
H -1.3597 -2.7778 2.1382
C 3.0072 2.1470 -2.5599
H 1.4896 0.0451 -1.9098
N 4.0887 2.1625 -2.9751
C -1.5125 -2.4193 1.1193
H 1.3821 -1.2804 2.1249
C -0.3744 1.0705 -1.2271
C 1.1654 -0.9352 1.1128
H -2.1090 -0.1172 -1.0173
H -2.4605 0.5850 1.9141
H -2.5874 -2.3454 0.9510
Si -0.6779 -0.7716 0.8696
H 1.6788 0.0174 0.9746
H -1.1163 -3.1736 0.4384
H 1.6008 -1.6566 0.4194
C 1.0245 1.0101 -1.7594
H -1.1466 0.2785 3.0512
C -1.3764 0.5190 2.0122
C -1.0290 -0.2302 -0.9217
C 1.6758 2.1430 -2.0457
H -0.6803 -1.0166 -1.5936